Bond dissociation enthalpy by substituent, computed (isolated molecules, 298.15 K, ±1.8 kJ/mol)

substituent: molecule | product | bond dissociation enthalpy (kJ/mol)
methyl: CC=C=CB(O)O | CC=C=[C]B(O)O + [H] | 356.8
dimethylamino: CN(C)C=C=CB(O)O | CN(C)C=C=[C]B(O)O + [H] | 328.2
bromo: OB(O)C=C=CBr | OB(O)[C]=C=CBr + [H] | 352.9
2-furyl: OB(O)C=C=Cc1ccco1 | OB(O)[C]=C=Cc1ccco1 + [H] | 326.6
H: C=C=CB(O)O | C=C=[C]B(O)O + [H] | 362.7
propynyl: CC#CC=C=CB(O)O | CC#CC=C=[C]B(O)O + [H] | 337.9